Calculated reaction thermochemistry (isolated molecules, 298.15 K, from a machine-learned potential, ±0.9 kcal/mol)

reaction: ΔH (kcal/mol), ΔG (kcal/mol), log10 K
CC#Cc1c[nH]c2ccccc12 + O[N+](=O)[O-] = CC#Cc1c[nH]c2cc([N+](=O)[O-])ccc12 + O: -32.0, -30.5, 22.4
CC#Cc1c[nH]c2ccccc12 + ClCl = CC#Cc1c[nH]c2c(Cl)cccc12 + Cl: -30.4, -29.9, 21.9
CC#Cc1c[nH]c2ccccc12 + ClCl = CC#Cc1c[nH]c2cccc(Cl)c12 + Cl: -28.3, -27.7, 20.3
CC#Cc1c[nH]c2ccccc12 + O[N+](=O)[O-] = CC#Cc1c[nH]c2ccc([N+](=O)[O-])cc12 + O: -32.2, -30.6, 22.4
Nc1cccc(NC2CCC(NC(=O)c3ccccc3)SC2)c1 + ClCl = Nc1cccc(NC2CCC(NC(=O)c3ccccc3)SC2)c1Cl + Cl: -30.3, -29.8, 21.8
Nc1cccc(NC2CCC(NC(=O)c3ccccc3)SC2)c1 + ClCl = Nc1cccc(NC2CSC(NC(=O)c3ccccc3)C(Cl)C2)c1 + Cl: -29.6, -29.1, 21.3
Nc1cccc(NC2CCC(NC(=O)c3ccccc3)SC2)c1 + O = Nc1cccc(NC2CCC(N)SC2)c1 + O=C(O)c1ccccc1: 4.0, 0.9, -0.7
Nc1cccc(NC2CCC(NC(=O)c3ccccc3)SC2)c1 + C = Cc1ccccc1 + Nc1cccc(NC2CCC(NC=O)SC2)c1: 10.2, 5.8, -4.3
Brc1ccc2cc(C3CC3)oc2c1 + [H][H] = CCCc1cc2ccc(Br)cc2o1: -36.6, -28.8, 21.1
Brc1ccc2cc(C3CC3)oc2c1 + O[N+](=O)[O-] = O=[N+]([O-])c1c(C2CC2)oc2cc(Br)ccc12 + O: -29.3, -27.8, 20.4
Brc1ccc2cc(C3CC3)oc2c1 + [H][H] = CC(C)c1cc2ccc(Br)cc2o1: -37.6, -29.8, 21.8
Brc1ccc2cc(C3CC3)oc2c1 + O[N+](=O)[O-] = O=[N+]([O-])c1cc(Br)cc2oc(C3CC3)cc12 + O: -29.7, -28.2, 20.7